Calculated geometry (gas phase, Å, at the energy minimum)

25
C12H11NO
H -0.92 2.25 0.30
C -0.73 1.38 -0.34
H -0.74 -1.34 -0.70
H 1.76 -0.02 3.35
N 1.70 -2.65 2.93
H 2.46 -2.32 3.50
C 0.15 1.42 -2.75
C 1.14 -1.67 2.11
H 0.69 1.69 1.95
H -1.16 0.66 -4.21
H 0.97 1.61 -3.42
C -0.12 0.30 0.53
C 0.60 0.65 1.68
C 1.22 -0.32 2.46
O 1.27 2.50 -0.99
H -2.85 0.75 -0.27
C -1.03 0.91 -3.17
H 1.94 -3.50 2.45
H -3.09 0.36 -2.67
C -2.15 0.70 -2.26
C 0.42 -2.02 0.97
C 0.32 1.83 -1.35
H 0.35 -3.06 0.69
C -2.02 0.93 -0.95
C -0.19 -1.05 0.19
SMILES: Nc1ccc([C@@H]2C=CC=CC2=O)cc1

19
C6H9NO3
C -0.35 1.36 -1.02
H 1.67 -1.15 2.04
C 1.51 -0.48 1.21
H 0.03 2.24 -0.55
C 1.21 0.97 1.50
H 1.62 1.70 0.82
C -1.05 -2.11 -0.17
O -0.98 -0.90 -0.92
H 2.07 -0.69 0.31
H -1.47 -2.84 -0.85
H -0.06 -2.44 0.15
C -0.43 0.18 -0.36
O -0.75 2.77 -2.73
H -0.61 -0.23 1.76
O -1.20 0.67 -3.05
H -1.70 -2.00 0.70
N -0.81 1.60 -2.36
H 1.17 1.28 2.53
C 0.11 0.07 1.01
SMILES: CO/C(=C\[N+](=O)[O-])C1CC1

22
C10H8N2O2
C -0.03 0.55 -1.17
C 1.05 1.04 -1.84
H 0.04 -1.83 4.50
H 2.08 1.04 -1.55
H -1.57 -2.10 4.17
C -0.50 -1.38 2.59
C 0.49 1.55 -3.04
N -0.63 -2.06 3.80
C 0.88 -0.23 0.98
C -0.20 -0.11 0.11
C -1.44 -0.63 0.50
N -0.81 1.39 -3.10
H 0.50 2.52 -5.00
H -2.29 -0.54 -0.16
H -2.55 -1.66 2.01
C 0.74 -0.86 2.21
O -1.15 0.75 -1.92
H 1.85 0.17 0.70
C 1.17 2.21 -4.18
H 1.59 -0.96 2.87
C -1.59 -1.26 1.72
O 2.36 2.39 -4.21
SMILES: Nc1ccc(-c2cc(C=O)no2)cc1

23
C10H4ClFN4O3
N -0.36 1.72 1.47
N -2.40 0.77 2.04
H 4.16 -0.68 -3.84
C 3.77 0.42 -1.92
C 0.55 -0.85 -1.23
N -0.76 3.77 2.85
H 0.53 1.63 1.01
C -3.25 -0.25 1.94
O -0.21 -1.50 -1.89
C -0.59 2.81 2.21
C 1.90 -0.44 -1.67
Cl -4.73 -0.09 2.82
F 4.81 1.18 -1.66
C -0.94 -0.43 0.58
C -1.82 -1.49 0.50
N 2.70 0.40 -1.09
O 0.32 -0.36 0.01
H -3.75 -2.18 1.17
O 2.36 -0.97 -2.81
H -1.59 -2.35 -0.10
C 3.59 -0.40 -2.98
C -1.27 0.68 1.38
C -3.02 -1.39 1.20
SMILES: N#CNc1nc(Cl)ccc1OC(=O)c1nc(F)co1

26
C12H10N2O2
C -0.35 -0.69 1.54
C 0.89 0.09 1.18
C 3.22 1.44 0.62
C -2.42 -0.34 0.15
O 3.08 3.54 -1.09
C -1.57 -2.22 -1.71
H 0.15 -2.46 -0.45
H -0.93 -0.11 2.27
H -4.14 -0.10 -1.11
H -2.76 0.39 0.88
H 2.22 -1.11 2.36
N 2.01 3.01 -0.84
H -0.08 1.51 -0.14
N 3.28 0.39 1.43
H -0.05 -1.61 2.04
O 0.93 3.37 -1.29
C 2.14 -0.26 1.69
C 0.84 1.18 0.32
C -2.78 -1.55 -1.90
C -1.21 -1.00 0.35
H -3.38 -1.77 -2.77
H 4.14 1.96 0.40
C -0.79 -1.94 -0.59
C 2.02 1.85 0.05
C -3.20 -0.61 -0.97
H -1.24 -2.95 -2.43
SMILES: O=[N+]([O-])c1cncc(Cc2ccccc2)c1